Bonds broken and formed, computed (gas phase, 298.15 K, bond dissociation enthalpies in kcal/mol, ±0.6 kcal/mol):

Fc1cccc(OCC(F)(F)F)c1 + Br -> Fc1cccc(OCBr)c1 + FC(F)F
Broken: C-C in Fc1cccc(OCC(F)(F)F)c1 94.7, Br-H in Br 87.2
Formed: C-Br in Fc1cccc(OCBr)c1 68.2, C-H in FC(F)F 106.6
ΔH = 181.9 - 174.8 = 7.1 kcal/mol

Fc1cccc(OCc2ccccc2)c1 + OO -> OCOc1cccc(F)c1 + Oc1ccccc1
Broken: C-C in Fc1cccc(OCc2ccccc2)c1 100.6, O-O in OO 50.1
Formed: C-O in OCOc1cccc(F)c1 98.2, C-O in Oc1ccccc1 111.3
ΔH = 150.7 - 209.5 = -58.8 kcal/mol